## Bond dissociation enthalpies of NCCC(=O)CF (computed, isolated molecules, 298.15 K, ±1.8 kJ/mol)

| bond | radicals formed | bond dissociation enthalpy (kJ/mol) |
| --- | --- | --- |
| C-N | [NH2] + [CH2]CC(=O)CF | 359.3 |
| C-C | [CH2]N + [CH2]C(=O)CF | 320.3 |
| C-C | [CH2]CN + O=[C]CF | 361.5 |
| C-C | NCC[C]=O + [CH2]F | 347.2 |
| C-F | [CH2]C(=O)CCN + [F] | 433.6 |
| N-H | [NH]CCC(=O)CF + [H] | 419.5 |
| C-H | N[CH]CC(=O)CF + [H] | 382.3 |
| C-H | NC[CH]C(=O)CF + [H] | 384.7 |
| C-H | NCCC(=O)[CH]F + [H] | 377.6 |